Calculated tautomeric equilibria (gas phase, 298.15 K, from a machine-learned potential, ±0.4 kcal/mol)

tautomer A	tautomer B	ΔH (A to B) (kcal/mol)	ΔG (A to B) (kcal/mol)
CC(=C(O)O)C1CCC1	CC(C(=O)O)C1CCC1	-26.9	-26.4
CC(=C(O)O)C1CO1	CC(C(=O)O)C1CO1	-19.1	-19.1
CC(=C(O)O)S(C)=O	CC(C(=O)O)S(C)=O	-16.4	-15.8
CC(=C(O)O)[N+](=O)[O-]	CC(C(=O)O)[N+](=O)[O-]	-8.7	-9.8
CC(C(=O)O)=[N+]([O-])O	CC(C(=O)O)[N+](=O)[O-]	-4.1	-5.0
CC(=C(O)O)c1ccc(C(F)(F)F)cc1	CC(C(=O)O)c1ccc(C(F)(F)F)cc1	-21.5	-21.3
CC(=C(O)O)c1ccc(Cl)cc1	CC(C(=O)O)c1ccc(Cl)cc1	-21.8	-21.4